**Bond dissociation enthalpies of OCCCc1nnn[nH]1, computed (gas phase, 298.15 K, ±0.5 kcal/mol)**

| bond | radicals formed | bond dissociation enthalpy (kcal/mol) |
| --- | --- | --- |
| C-C | [CH2]CO + [CH2]c1nnn[nH]1 | 84.9 |
| C-C | [CH2]O + [CH2]Cc1nnn[nH]1 | 90.1 |
| C-H | OCC[CH]c1nnn[nH]1 + hydrogen atom, [H] | 91.7 |
| C-H | O[CH]CCc1nnn[nH]1 + hydrogen atom, [H] | 95.9 |
| C-O | hydroxyl radical, [OH] + [CH2]CCc1nnn[nH]1 | 97.6 |
| C-H | OC[CH]Cc1nnn[nH]1 + hydrogen atom, [H] | 99.5 |
| O-H | [O]CCCc1nnn[nH]1 + hydrogen atom, [H] | 106.6 |
| N-H | OCCCC1=NN=N[N]1 + hydrogen atom, [H] | 110.5 |
| C-C | [CH2]CCO + [c]1nnn[nH]1 | 117.9 |